Deprotonation enthalpies, calculated (isolated molecules, 298.15 K, machine-learned potential, ±0.5 kcal/mol)

CC(C)C1CCCC(S)O1

ion formed	atom	deprotonation enthalpy (kcal/mol)
CC(C)C1CCCC([S-])O1	S	347.5

CC1CCCC(C(=O)O)O1

ion formed	atom	deprotonation enthalpy (kcal/mol)
CC1CCCC(C(=O)[O-])O1	O	342.1
CC1CCC[C-](C(=O)O)O1	C	370.8